**Reaction enthalpies from bond strengths (calculated, isolated molecules, 298.15 K, bond dissociation enthalpies in kcal/mol, machine-learned potential, ±0.5 kcal/mol)**

NCc1ccc([N+](=O)[O-])s1 + hydrogen, [H][H] -> 2-nitrothiophene, O=[N+]([O-])c1cccs1 + methylamine, CN
Broken: C-C in NCc1ccc([N+](=O)[O-])s1 100.6, H-H in hydrogen, [H][H] 104.1
Formed: C-H in 2-nitrothiophene, O=[N+]([O-])c1cccs1 117.7, C-H in methylamine, CN 92.7
ΔH = 204.7 - 210.4 = -5.7 kcal/mol

Nc1ccc(C(F)(F)F)s1 + hydrogen peroxide, OO -> OC(F)(F)F + Nc1ccc(O)s1
Broken: C-C in Nc1ccc(C(F)(F)F)s1 114.5, O-O in hydrogen peroxide, OO 50.1
Formed: C-O in OC(F)(F)F 114.6, C-O in Nc1ccc(O)s1 109.5
ΔH = 164.6 - 224.1 = -59.5 kcal/mol

O=C(O)c1ccc(Br)s1 + hydrogen, [H][H] -> hydrogen bromide, Br + 2-carboxythiophene, O=C(O)c1cccs1
Broken: Br-C in O=C(O)c1ccc(Br)s1 83.2, H-H in hydrogen, [H][H] 104.1
Formed: Br-H in hydrogen bromide, Br 87.2, C-H in 2-carboxythiophene, O=C(O)c1cccs1 117.5
ΔH = 187.3 - 204.7 = -17.4 kcal/mol